Bonds broken and formed (calculated, isolated molecules, 298.15 K, bond dissociation enthalpies in kcal/mol, machine-learned potential, ±0.6 kcal/mol)

COc1cnc(C(C)C)cn1 + ammonia, N → COc1cnc(N)cn1 + propane, CCC; broken C-C in COc1cnc(C(C)C)cn1 100.2, N-H in ammonia, N 107.2; formed C-N in COc1cnc(N)cn1 104.2, C-H in propane, CCC 98.4; ΔH 207.4 - 202.6 = 4.8 kcal/mol

O=NOc1ncccc1C(=O)O + hydrogen peroxide, OO → O=NOc1ncccc1O + O=C(O)O; broken C-C in O=NOc1ncccc1C(=O)O 105.2, O-O in hydrogen peroxide, OO 50.1; formed C-O in O=NOc1ncccc1O 113.9, C-O in O=C(O)O 111.2; ΔH 155.3 - 225.1 = -69.8 kcal/mol